## Computed conformers (gas phase, atoms numbered as in the SMILES, hydrogens last, from a machine-learned potential, ±0.1 kcal/mol)

### C#C[C@H]1CCC[C@@H](N(C)C)N1

conformer: shape, energy above the lowest (kcal/mol)
1: C6-C7-N8-C9 -74°; C2 on C3 equatorial; N8 on C7 equatorial, 0.00
2: C6-C7-N8-C9 65°; C2 on C3 equatorial; N8 on C7 equatorial, 0.68
3: C6-C7-N8-C9 -172°; C2 on C3 equatorial; N8 on C7 equatorial, 0.98
4: C6-C7-N8-C9 -179°; C2 on C3 equatorial; N8 on C7 equatorial, 3.27
5: C6-C7-N8-C9 57°; C2 on C3 equatorial; N8 on C7 equatorial, 4.92

### CSC/C=C\C(C)=O

1: C1-S2-C3-C4 -69°; S2-C3-C4-C5 107°; C4-C5-C6-C7 170°, 0.00
2: C1-S2-C3-C4 176°; S2-C3-C4-C5 134°; C4-C5-C6-C7 -164°, 2.56

18
CSC/C=C\C(C)=O conformer 1, 0.00 kcal/mol
C -0.1073 -1.9016 -1.6217
S -0.1223 -2.8822 -0.1126
C -0.4995 -1.5797 1.0957
C 0.6576 -0.6499 1.2106
C 0.7485 0.6071 0.7474
C -0.3182 1.3730 0.0560
C -0.0289 2.8398 -0.1379
O -1.3541 0.8744 -0.3435
H -1.0757 -1.4382 -1.7889
H 0.1190 -2.5900 -2.4324
H 0.6640 -1.1354 -1.5789
H -1.4151 -1.0743 0.8114
H -0.6450 -2.1129 2.0345
H 1.5331 -1.0660 1.6966
H 1.6750 1.1440 0.9116
H -0.8783 3.3256 -0.6064
H 0.1906 3.3082 0.8218
H 0.8567 2.9582 -0.7635

18
CSC/C=C\C(C)=O conformer 2, 2.56 kcal/mol
C -2.6955 1.8241 -1.6967
S -1.5629 0.4746 -2.0611
C -1.1239 0.0413 -0.3556
C -0.2331 -1.1550 -0.3813
C 0.9022 -1.3370 0.3072
C 1.5144 -0.3701 1.2534
C 2.9516 -0.6444 1.6152
O 0.9115 0.5772 1.7209
H -3.5386 1.4721 -1.1055
H -3.0615 2.2013 -2.6482
H -2.1823 2.6255 -1.1698
H -0.6529 0.8809 0.1445
H -2.0449 -0.2079 0.1781
H -0.5471 -1.9522 -1.0476
H 1.4529 -2.2564 0.1508
H 3.3166 0.1260 2.2863
H 3.0290 -1.6210 2.0952
H 3.5646 -0.6790 0.7143